Relaxed molecules: computed positions (Å); atoms in no particular order

atom x y z
H1 0.533 -3.118 1.368
O2 -2.005 1.070 0.577
C3 -0.491 -0.741 0.370
H4 -0.726 0.982 -1.741
H5 -1.012 -1.139 -0.506
N6 -0.493 2.850 -0.857
H7 -0.452 3.268 -1.775
H8 2.066 -3.092 0.498
H9 -2.107 1.981 0.275
H10 0.896 1.223 -1.074
H11 1.467 -0.792 1.250
H12 0.176 3.343 -0.280
H13 1.481 -0.888 -0.497
C14 1.033 -2.748 0.472
C15 -0.637 0.767 0.376
C16 0.950 -1.231 0.393
H17 -0.044 1.177 1.207
H18 0.549 -3.208 -0.390
H19 -1.019 -1.124 1.246
C20 -0.167 1.422 -0.914

Bonds of each atom but hydrogen, with their lengths:
O2: H9 0.965, C15 1.415
C3: H5 1.094, C15 1.515, C16 1.522, H19 1.092
N6: H7 1.010, H12 1.012, C20 1.466
C14: H1 1.091, H8 1.089, C16 1.521, H18 1.090
C15: O2 1.415, C3 1.515, H17 1.100, C20 1.521
C16: C3 1.522, H11 1.093, H13 1.092, C14 1.521
C20: H4 1.091, N6 1.466, H10 1.093, C15 1.521

C15 [C@H]: H17, O2, C20 anticlockwise seen from C3

SMILES: CCC[C@H](O)CN

Atoms in the order of the SMILES: C14, C16, C3, C15, O2, C20, N6

---

atom x y z
H1 1.604 0.144 -1.173
H2 -1.755 -0.342 -2.645
C3 2.526 -1.537 -0.229
H4 1.039 -0.132 3.053
C5 -1.311 1.722 -0.911
N6 4.139 -4.389 1.014
C7 3.514 -3.414 1.000
C8 -0.923 1.118 0.215
H9 -3.137 0.438 -3.550
H10 -0.643 2.454 -1.358
H11 -0.436 2.575 2.162
H12 -1.556 0.391 0.711
C13 1.233 0.136 0.941
C14 2.739 -2.208 0.980
H15 0.939 2.134 0.281
C16 -2.566 1.465 -1.649
C17 1.775 -0.374 -0.239
H18 -4.502 0.416 -1.427
H19 2.373 -2.227 3.093
H20 -3.122 -0.394 -0.565
C21 2.201 -1.704 2.163
H22 -3.079 2.354 -1.988
C23 0.395 1.390 0.876
H24 2.951 -1.931 -1.140
C25 -2.625 0.297 -2.610
C26 -3.435 0.281 -1.346
O27 0.210 1.867 2.202
C28 1.451 -0.534 2.140

Bonds of each atom but hydrogen, with their lengths:
C3: C14 1.399, C17 1.384, H24 1.080
C5: C8 1.335, H10 1.087, C16 1.478
N6: C7 1.158
C7: N6 1.158, C14 1.434
C8: C5 1.335, H12 1.084, C23 1.499
C13: C17 1.395, C23 1.510, C28 1.391
C14: C3 1.399, C7 1.434, C21 1.394
C16: C5 1.478, H22 1.081, C25 1.514, C26 1.500
C17: H1 1.082, C3 1.384, C13 1.395
C21: C14 1.394, H19 1.081, C28 1.390
C23: C8 1.499, C13 1.510, H15 1.097, O27 1.421
C25: H2 1.080, H9 1.080, C16 1.514, C26 1.501
C26: C16 1.500, H18 1.079, H20 1.079, C25 1.501
O27: H11 0.959, C23 1.421
C28: H4 1.079, C13 1.391, C21 1.390

Double bond: C5=C8
Triple bond: N6#C7
Aromatic bonds: C3:C14, C3:C17, C13:C17, C13:C28, C14:C21, C21:C28

C23 [C@H]: H15, O27, C8 anticlockwise seen from C13
C8=C5 E: C23 and C16 on opposite sides

SMILES: N#Cc1ccc([C@H](O)/C=C/C2CC2)cc1

Atoms in the order of the SMILES: N6, C7, C14, C21, C28, C13, C23, O27, C8, C5, C16, C25, C26, C17, C3

---

atom x y z
C1 -1.933 0.373 -0.645
C2 1.851 -0.062 1.392
H3 -2.427 1.710 0.976
H4 5.011 -2.908 -0.181
C5 3.737 -1.401 0.066
C6 -0.452 0.908 1.171
H7 1.668 -0.573 2.341
H8 -4.418 0.922 0.180
C9 0.539 0.086 0.648
C10 -4.116 1.264 -0.812
C11 2.893 -0.790 0.672
H12 1.034 -1.231 -0.967
H13 2.224 0.930 1.657
H14 5.383 -1.540 -1.041
C15 -0.948 -0.453 -1.182
H16 -4.956 1.184 -1.493
H17 -3.796 2.306 -0.752
H18 -1.157 -0.976 -2.104
C19 0.273 -0.592 -0.541
O20 -3.098 0.445 -1.348
N21 4.639 -2.109 -0.669
H22 -0.267 1.448 2.091
C23 -1.685 1.061 0.540

Bonds of each atom but hydrogen, with their lengths:
C1: C15 1.393, O20 1.363, C23 1.393
C2: H7 1.093, C9 1.516, C11 1.461, H13 1.092
C5: C11 1.205, N21 1.362
C6: C9 1.390, H22 1.083, C23 1.394
C9: C2 1.516, C6 1.390, C19 1.394
C10: H8 1.092, H16 1.084, H17 1.092, O20 1.412
C11: C2 1.461, C5 1.205
C15: C1 1.393, H18 1.080, C19 1.386
C19: C9 1.394, H12 1.081, C15 1.386
O20: C1 1.363, C10 1.412
N21: H4 1.007, C5 1.362, H14 1.008
C23: C1 1.393, H3 1.078, C6 1.394

Triple bond: C5#C11
Aromatic bonds: C1:C15, C1:C23, C6:C9, C6:C23, C9:C19, C15:C19

SMILES: COc1ccc(CC#CN)cc1

Atoms in the order of the SMILES: C10, O20, C1, C15, C19, C9, C2, C11, C5, N21, C6, C23

---

atom x y z
C1 -1.246 0.689 -1.511
C2 -1.214 -0.219 0.842
C3 1.456 -0.376 -0.363
O4 2.289 0.770 1.619
C5 0.296 -1.198 -0.921
C6 -1.054 -0.538 -0.649
H7 3.138 0.392 1.381
H8 -1.240 -1.166 1.387
H9 0.286 -2.184 -0.451
H10 1.261 -1.023 1.675
H11 -2.163 0.283 1.021
H12 -1.858 -1.219 -0.944
H13 2.394 -0.916 -0.514
H14 -2.429 2.100 -1.807
H15 -0.026 1.591 0.837
H16 -0.168 0.836 2.417
H17 1.533 0.571 -0.900
O18 -2.379 1.355 -1.195
H19 0.430 -1.346 -1.991
C20 -0.054 0.628 1.354
O21 -0.521 1.051 -2.400
C22 1.266 -0.077 1.115

Bonds of each atom but hydrogen, with their lengths:
C1: C6 1.512, O18 1.352, O21 1.203
C2: C6 1.533, H8 1.093, H11 1.088, C20 1.525
C3: C5 1.527, H13 1.093, H17 1.091, C22 1.520
O4: H7 0.959, C22 1.421
C5: C3 1.527, C6 1.527, H9 1.092, H19 1.088
C6: C1 1.512, C2 1.533, C5 1.527, H12 1.094
O18: C1 1.352, H14 0.965
C20: C2 1.525, H15 1.093, H16 1.089, C22 1.515
O21: C1 1.203
C22: C3 1.520, O4 1.421, H10 1.099, C20 1.515

Double bond: C1=O21

C22 [C@H]: H10, O4, C3 anticlockwise seen from C20

SMILES: O=C(O)[C@@H]1CC[C@H](O)CC1

Atoms in the order of the SMILES: O21, C1, O18, C6, C2, C20, C22, O4, C3, C5

---

atom x y z
O1 -1.089 1.368 1.361
C2 -0.351 0.607 0.509
F3 -1.330 -1.041 2.727
C4 -0.426 -1.551 1.783
H5 0.002 -1.328 -0.285
C6 0.564 1.223 -0.238
F7 2.016 -0.002 -3.109
H8 -1.490 0.792 2.019
C9 -0.642 -0.860 0.456
H10 -0.616 -2.619 1.710
O11 1.368 0.482 -1.110
H12 0.763 2.281 -0.188
H13 0.574 -1.376 2.174
F14 1.280 1.991 -2.747
C15 1.141 0.706 -2.418
H16 -1.678 -1.008 0.146
F17 -0.086 0.337 -2.790

Bonds of each atom but hydrogen, with their lengths:
O1: C2 1.360, H8 0.962
C2: O1 1.360, C6 1.332, C9 1.497
F3: C4 1.403
C4: F3 1.403, C9 1.512, H10 1.087, H13 1.088
C6: C2 1.332, O11 1.399, H12 1.078
F7: C15 1.321
C9: C2 1.497, C4 1.512, H5 1.088, H16 1.091
O11: C6 1.399, C15 1.346
F14: C15 1.334
C15: F7 1.321, O11 1.346, F14 1.334, F17 1.334
F17: C15 1.334

Double bond: C2=C6

C2=C6 E: O1 and O11 on opposite sides

SMILES: O/C(=C/OC(F)(F)F)CCF

Atoms in the order of the SMILES: O1, C2, C6, O11, C15, F14, F17, F7, C9, C4, F3

---

atom x y z
C1 -2.145 1.629 0.438
C2 2.616 -1.351 1.127
H3 2.951 1.081 -1.200
C4 0.715 -1.300 -0.344
H5 3.128 -1.785 1.974
H6 4.149 0.108 0.734
C7 3.191 -0.288 0.431
C8 -1.767 0.119 -1.337
H9 -2.117 -1.920 -1.800
H10 -3.218 1.751 0.284
C11 2.518 0.254 -0.653
Cl12 -0.044 1.638 2.153
C13 1.385 -1.857 0.743
H14 0.774 0.206 -1.895
S15 -2.299 1.136 -2.492
O16 -0.498 -1.863 -0.634
H17 -0.707 -1.226 -2.601
O18 -1.747 0.340 -0.036
H19 -1.620 2.398 -0.127
H20 -2.230 0.833 2.432
C21 -1.253 -1.273 -1.659
C22 1.278 -0.243 -1.051
H23 0.921 -2.675 1.276
C24 -1.806 1.681 1.902
H25 -2.177 2.606 2.333

Bonds of each atom but hydrogen, with their lengths:
C1: H10 1.091, O18 1.430, H19 1.089, C24 1.504
C2: H5 1.081, C7 1.395, C13 1.385
C4: C13 1.393, O16 1.368, C22 1.391
C7: C2 1.395, H6 1.080, C11 1.386
C8: S15 1.628, O18 1.320, C21 1.518
C11: H3 1.082, C7 1.386, C22 1.394
Cl12: C24 1.780
C13: C2 1.385, C4 1.393, H23 1.081
S15: C8 1.628
O16: C4 1.368, C21 1.403
O18: C1 1.430, C8 1.320
C21: C8 1.518, H9 1.089, O16 1.403, H17 1.090
C22: C4 1.391, C11 1.394, H14 1.081
C24: C1 1.504, Cl12 1.780, H20 1.086, H25 1.086

Double bond: C8=S15
Aromatic bonds: C2:C7, C2:C13, C4:C13, C4:C22, C7:C11, C11:C22

SMILES: S=C(COc1ccccc1)OCCCl

Atoms in the order of the SMILES: S15, C8, C21, O16, C4, C13, C2, C7, C11, C22, O18, C1, C24, Cl12